Computed electron affinities of radicals (isolated molecules, 298.15 K, from a machine-learned potential, ±0.6 kcal/mol):

radical: anion | electron affinity (kcal/mol)
COc1ccc([C](O)C(=O)C[Si](C)(C)C)cc1: COc1ccc([C-](O)C(=O)C[Si](C)(C)C)cc1 | 39.2
COc1ccc(C([O])C(=O)C[Si](C)(C)C)cc1: COc1ccc(C([O-])C(=O)C[Si](C)(C)C)cc1 | 60.5
COc1ccc(C(O)C(=O)[CH][Si](C)(C)C)cc1: COc1ccc(C(O)C(=O)[CH-][Si](C)(C)C)cc1 | 61.9